**Calculated effects of one substituent (gas phase, 298.15 K, ±0.02 eV)**

**Bond dissociation enthalpy**

{"substituent": "acetyl", "molecule": "CC(=O)C(Cl)CO", "product": "CC(=O)[C](Cl)CO + [H]", "bond_dissociation_enthalpy_ev": 3.866}
{"substituent": "methoxycarbonyl", "molecule": "COC(=O)C(Cl)CO", "product": "COC(=O)[C](Cl)CO + [H]", "bond_dissociation_enthalpy_ev": 3.972}
{"substituent": "2-furyl", "molecule": "OCC(Cl)c1ccco1", "product": "OC[C](Cl)c1ccco1 + [H]", "bond_dissociation_enthalpy_ev": 3.722}
{"substituent": "hydroxymethyl", "molecule": "OCC(Cl)CO", "product": "OC[C](Cl)CO + [H]", "bond_dissociation_enthalpy_ev": 4.258}
{"substituent": "chloromethyl", "molecule": "OCC(Cl)CCl", "product": "OC[C](Cl)CCl + [H]", "bond_dissociation_enthalpy_ev": 4.222}
{"substituent": "4-fluorophenyl", "molecule": "OCC(Cl)c1ccc(F)cc1", "product": "OC[C](Cl)c1ccc(F)cc1 + [H]", "bond_dissociation_enthalpy_ev": 3.852}
{"substituent": "tert-butyl", "molecule": "CC(C)(C)C(Cl)CO", "product": "CC(C)(C)[C](Cl)CO + [H]", "bond_dissociation_enthalpy_ev": 4.203}
{"substituent": "propynyl", "molecule": "CC#CC(Cl)CO", "product": "CC#C[C](Cl)CO + [H]", "bond_dissociation_enthalpy_ev": 3.821}

**Deprotonation enthalpy**

{"substituent": "phenyl", "molecule": "CSCNC(=O)OCc1ccccc1", "product": "CSC[N-]C(=O)OCc1ccccc1", "deprotonation_enthalpy_ev": 15.257}
{"substituent": "vinyl", "molecule": "C=CCOC(=O)NCSC", "product": "C=CCOC(=O)[N-]CSC", "deprotonation_enthalpy_ev": 15.299}
{"substituent": "H", "molecule": "COC(=O)NCSC", "product": "COC(=O)[N-]CSC", "deprotonation_enthalpy_ev": 15.371}
{"substituent": "amino", "molecule": "CSCNC(=O)OCN", "product": "CSC[N-]C(=O)OCN", "deprotonation_enthalpy_ev": 15.304}
{"substituent": "acetamido", "molecule": "CSCNC(=O)OCNC(C)=O", "product": "CSC[N-]C(=O)OCNC(C)=O", "deprotonation_enthalpy_ev": 15.010}
{"substituent": "trifluoromethyl", "molecule": "CSCNC(=O)OCC(F)(F)F", "product": "CSC[N-]C(=O)OCC(F)(F)F", "deprotonation_enthalpy_ev": 15.000}
{"substituent": "aminomethyl", "molecule": "CSCNC(=O)OCCN", "product": "CSC[N-]C(=O)OCCN", "deprotonation_enthalpy_ev": 15.248}
{"substituent": "isopropyl", "molecule": "CSCNC(=O)OCC(C)C", "product": "CSC[N-]C(=O)OCC(C)C", "deprotonation_enthalpy_ev": 15.312}

**Proton affinity**

{"substituent": "ethyl", "molecule": "CCCNC(=O)C(N)CN", "product": "CCCNC(=O)C([NH3+])CN", "proton_affinity_ev": 9.915}
{"substituent": "dimethylamino", "molecule": "CN(C)CNC(=O)C(N)CN", "product": "CN(C)CNC(=O)C([NH3+])CN", "proton_affinity_ev": 10.062}
{"substituent": "trifluoromethyl", "molecule": "NCC(N)C(=O)NCC(F)(F)F", "product": "NCC([NH3+])C(=O)NCC(F)(F)F", "proton_affinity_ev": 9.678}
{"substituent": "dimethylphosphino", "molecule": "CP(C)CNC(=O)C(N)CN", "product": "CP(C)CNC(=O)C([NH3+])CN", "proton_affinity_ev": 9.868}
{"substituent": "methylthio", "molecule": "CSCNC(=O)C(N)CN", "product": "CSCNC(=O)C([NH3+])CN", "proton_affinity_ev": 9.839}
{"substituent": "fluoro", "molecule": "NCC(N)C(=O)NCF", "product": "NCC([NH3+])C(=O)NCF", "proton_affinity_ev": 9.697}
{"substituent": "aminomethyl", "molecule": "NCCNC(=O)C(N)CN", "product": "NCCNC(=O)C([NH3+])CN", "proton_affinity_ev": 10.131}
{"substituent": "chloro", "molecule": "NCC(N)C(=O)NCCl", "product": "NCC([NH3+])C(=O)NCCl", "proton_affinity_ev": 9.685}